# Computed electron affinities of radicals (isolated molecules, 298.15 K, from a machine-learned potential, ±0.5 kcal/mol)

| radical | anion | electron affinity (kcal/mol) |
| --- | --- | --- |
| [C]#CCC(O)(C#N)CCC#N | [C-]#CCC(O)(C#N)CCC#N | 91.3 |
| C#CCC([O])(C#N)CCC#N | C#CCC([O-])(C#N)CCC#N | 85.8 |
| C#CCC(O)(C#N)C[CH]C#N | C#CCC(O)(C#N)C[CH-]C#N | 56.3 |
| CC#CC(=O)[CH]C=O | CC#CC(=O)[CH-]C=O | 69.4 |
| [CH2]S(=O)(=O)CNS(=O)(=O)CS | [CH2-]S(=O)(=O)CNS(=O)(=O)CS | 72.7 |
| CS(=O)(=O)[CH]NS(=O)(=O)CS | CS(=O)(=O)[CH-]NS(=O)(=O)CS | 60.6 |
| CS(=O)(=O)C[N]S(=O)(=O)CS | CS(=O)(=O)C[N-]S(=O)(=O)CS | 93.0 |
| CS(=O)(=O)CNS(=O)(=O)[CH]S | CS(=O)(=O)CNS(=O)(=O)[CH-]S | 62.4 |
| CS(=O)(=O)CNS(=O)(=O)C[S] | CS(=O)(=O)CNS(=O)(=O)C[S-] | 78.4 |
| [O]c1cc(S)cc(C=O)c1 | O=Cc1cc([O-])cc(S)c1 | 67.9 |
| O=Cc1cc(O)cc([S])c1 | O=Cc1cc(O)cc([S-])c1 | 65.1 |
| C=NOC(=O)[CH]CC(C)=O | C=NOC(=O)[CH-]CC(C)=O | 52.3 |
| C=NOC(=O)C[CH]C(C)=O | C=NOC(=O)C[CH-]C(C)=O | 47.7 |
| [CH2]C(=O)CCC(=O)ON=C | C=NOC(=O)CCC([CH2-])=O | 51.6 |
| [O]C(=O)CCC(=O)OP(=O)(O)O | O=C([O-])CCC(=O)OP(=O)(O)O | 109.7 |
| O=C(O)C[CH]C(=O)OP(=O)(O)O | O=C(O)C[CH-]C(=O)OP(=O)(O)O | 85.0 |
| [O]P(=O)(O)OC(=O)CCC(=O)O | O=C(O)CCC(=O)OP(=O)([O-])O | 119.5 |